Proton affinities of OOCC=CCCl (computed, gas phase, 298.15 K, machine-learned potential, ±1.8 kJ/mol):

| ion formed | atom | proton affinity (kJ/mol) |
| --- | --- | --- |
| [OH2+]OCC=CCCl | O | 771 |
| O[OH+]CC=CCCl | O | 754 |